Computed effects of one substituent (isolated molecules, 298.15 K, ±0.5 kcal/mol):

Bond dissociation enthalpy

{"substituent": "formyl", "molecule": "O=Cc1ccnc(Cc2ccccc2)n1", "product": "O=Cc1c[c]nc(Cc2ccccc2)n1 + [H]", "bond_dissociation_enthalpy_kcal_per_mol": 107.0}
{"substituent": "carboxy", "molecule": "O=C(O)c1ccnc(Cc2ccccc2)n1", "product": "O=C(O)c1c[c]nc(Cc2ccccc2)n1 + [H]", "bond_dissociation_enthalpy_kcal_per_mol": 107.6}
{"substituent": "trifluoromethoxy", "molecule": "FC(F)(F)Oc1ccnc(Cc2ccccc2)n1", "product": "FC(F)(F)Oc1c[c]nc(Cc2ccccc2)n1 + [H]", "bond_dissociation_enthalpy_kcal_per_mol": 108.0}
{"substituent": "acetoxy", "molecule": "CC(=O)Oc1ccnc(Cc2ccccc2)n1", "product": "CC(=O)Oc1c[c]nc(Cc2ccccc2)n1 + [H]", "bond_dissociation_enthalpy_kcal_per_mol": 107.2}
{"substituent": "isopropyl", "molecule": "CC(C)c1ccnc(Cc2ccccc2)n1", "product": "CC(C)c1c[c]nc(Cc2ccccc2)n1 + [H]", "bond_dissociation_enthalpy_kcal_per_mol": 106.3}
{"substituent": "bromo", "molecule": "Brc1ccnc(Cc2ccccc2)n1", "product": "Brc1c[c]nc(Cc2ccccc2)n1 + [H]", "bond_dissociation_enthalpy_kcal_per_mol": 107.1}
{"substituent": "H", "molecule": "c1ccc(Cc2ncccn2)cc1", "product": "[c]1ccnc(Cc2ccccc2)n1 + [H]", "bond_dissociation_enthalpy_kcal_per_mol": 106.3}
{"substituent": "acetamido", "molecule": "CC(=O)Nc1ccnc(Cc2ccccc2)n1", "product": "CC(=O)Nc1c[c]nc(Cc2ccccc2)n1 + [H]", "bond_dissociation_enthalpy_kcal_per_mol": 107.5}
{"substituent": "aminomethyl", "molecule": "NCc1ccnc(Cc2ccccc2)n1", "product": "NCc1c[c]nc(Cc2ccccc2)n1 + [H]", "bond_dissociation_enthalpy_kcal_per_mol": 106.4}
{"substituent": "cyclopropyl", "molecule": "c1ccc(Cc2nccc(C3CC3)n2)cc1", "product": "[c]1cc(C2CC2)nc(Cc2ccccc2)n1 + [H]", "bond_dissociation_enthalpy_kcal_per_mol": 106.6}
{"substituent": "hydroxy", "molecule": "Oc1ccnc(Cc2ccccc2)n1", "product": "Oc1c[c]nc(Cc2ccccc2)n1 + [H]", "bond_dissociation_enthalpy_kcal_per_mol": 107.7}
{"substituent": "methylsulfonyl", "molecule": "CS(=O)(=O)c1ccnc(Cc2ccccc2)n1", "product": "CS(=O)(=O)c1c[c]nc(Cc2ccccc2)n1 + [H]", "bond_dissociation_enthalpy_kcal_per_mol": 107.1}
{"substituent": "fluoro", "molecule": "Fc1ccnc(Cc2ccccc2)n1", "product": "Fc1c[c]nc(Cc2ccccc2)n1 + [H]", "bond_dissociation_enthalpy_kcal_per_mol": 107.9}

Deprotonation enthalpy

{"substituent": "amino", "molecule": "NCCC(N)CC=O", "product": "NCCC(N)[CH-]C=O", "deprotonation_enthalpy_kcal_per_mol": 357.7}
{"substituent": "aminomethyl", "molecule": "NCCC(CN)CC=O", "product": "NCCC([CH-]C=O)CN", "deprotonation_enthalpy_kcal_per_mol": 354.5}
{"substituent": "acetamido", "molecule": "CC(=O)NC(CC=O)CCN", "product": "CC(=O)NC([CH-]C=O)CCN", "deprotonation_enthalpy_kcal_per_mol": 346.1}
{"substituent": "H", "molecule": "NCCCCC=O", "product": "NCCC[CH-]C=O", "deprotonation_enthalpy_kcal_per_mol": 356.8}
{"substituent": "4-fluorophenyl", "molecule": "NCCC(CC=O)c1ccc(F)cc1", "product": "NCCC([CH-]C=O)c1ccc(F)cc1", "deprotonation_enthalpy_kcal_per_mol": 354.1}
{"substituent": "trifluoromethyl", "molecule": "NCCC(CC=O)C(F)(F)F", "product": "NCCC([CH-]C=O)C(F)(F)F", "deprotonation_enthalpy_kcal_per_mol": 346.5}

Proton affinity

{"substituent": "acetoxy", "molecule": "CC(=O)OCC(=O)CO", "product": "CC(=O)OCC(=O)C[OH2+]", "proton_affinity_kcal_per_mol": 190.3}
{"substituent": "phenoxy", "molecule": "O=C(CO)COc1ccccc1", "product": "O=C(C[OH2+])COc1ccccc1", "proton_affinity_kcal_per_mol": 191.0}
{"substituent": "hydroxy", "molecule": "O=C(CO)CO", "product": "O=C(CO)C[OH2+]", "proton_affinity_kcal_per_mol": 188.7}
{"substituent": "chloro", "molecule": "O=C(CO)CCl", "product": "O=C(C[OH2+])CCl", "proton_affinity_kcal_per_mol": 185.2}
{"substituent": "carboxymethyl", "molecule": "O=C(O)CCC(=O)CO", "product": "O=C(O)CCC(=O)C[OH2+]", "proton_affinity_kcal_per_mol": 194.5}
{"substituent": "2-hydroxyethyl", "molecule": "O=C(CO)CCCO", "product": "O=C(C[OH2+])CCCO", "proton_affinity_kcal_per_mol": 199.4}
{"substituent": "nitro", "molecule": "O=C(CO)C[N+](=O)[O-]", "product": "O=C(C[OH2+])C[N+](=O)[O-]", "proton_affinity_kcal_per_mol": 180.6}
{"substituent": "trifluoromethoxy", "molecule": "O=C(CO)COC(F)(F)F", "product": "O=C(C[OH2+])COC(F)(F)F", "proton_affinity_kcal_per_mol": 183.6}
{"substituent": "dihydroxyboryl", "molecule": "O=C(CO)CB(O)O", "product": "O=C(C[OH2+])CB(O)O", "proton_affinity_kcal_per_mol": 189.0}
{"substituent": "cyanomethyl", "molecule": "N#CCCC(=O)CO", "product": "N#CCCC(=O)C[OH2+]", "proton_affinity_kcal_per_mol": 187.9}
{"substituent": "fluoro", "molecule": "O=C(CO)CF", "product": "O=C(C[OH2+])CF", "proton_affinity_kcal_per_mol": 183.8}
{"substituent": "trifluoromethyl", "molecule": "O=C(CO)CC(F)(F)F", "product": "O=C(C[OH2+])CC(F)(F)F", "proton_affinity_kcal_per_mol": 184.1}
{"substituent": "cyano", "molecule": "N#CCC(=O)CO", "product": "N#CCC(=O)C[OH2+]", "proton_affinity_kcal_per_mol": 180.2}
{"substituent": "2-oxopropyl", "molecule": "CC(=O)CCC(=O)CO", "product": "CC(=O)CCC(=O)C[OH2+]", "proton_affinity_kcal_per_mol": 196.6}